**Calculated bond lengths and angles (gas phase, atoms numbered as in the SMILES, hydrogens last)**

CC(C)C[C@H](C#N)c1ccco1:

bond,length (Å)
C1-C2,1.524
C2-C3,1.524
C2-C4,1.526
C4-C5,1.544
C5-C6,1.467
C6#N7,1.156
C5-C8,1.495
C8:C9,1.355
C9:C10,1.433
C10:C11,1.353
C11:O12,1.363
O12:C8,1.362

angle,value (degrees)
C1-C2-C3,110.5
C1-C2-C4,109.1
C3-C2-C4,112.1
C2-C4-C5,114.7
C4-C5-C6,108.9
C4-C5-C8,113.4
C6-C5-C8,109.3
C5-C6-N7,177.8
C5-C8-C9,133.5
C5-C8-O12,116.0
C9-C8-O12,110.5
C8-C9-C10,106.1
C9-C10-C11,106.1
C10-C11-O12,110.6

CC(C)C[C@H](C#N)c1cccs1:

bond,length (Å)
C1-C2,1.524
C2-C3,1.524
C2-C4,1.526
C4-C5,1.540
C5-C6,1.470
C6#N7,1.157
C5-C8,1.503
C8:C9,1.366
C9:C10,1.422
C10:C11,1.364
C11:S12,1.713
S12:C8,1.720

angle,value (degrees)
C1-C2-C3,110.6
C1-C2-C4,112.0
C3-C2-C4,109.3
C2-C4-C5,113.9
C4-C5-C6,109.3
C4-C5-C8,112.9
C6-C5-C8,111.3
C5-C6-N7,178.3
C5-C8-C9,127.1
C5-C8-S12,121.8
C9-C8-S12,111.1
C8-C9-C10,112.9
C9-C10-C11,112.2
C10-C11-S12,111.8

CC[C@H](C#N)CCC#N:

bond,length (Å)
C1-C2,1.520
C2-C3,1.532
C3-C4,1.469
C4#N5,1.157
C3-C6,1.531
C6-C7,1.530
C7-C8,1.464
C8#N9,1.156

angle,value (degrees)
C1-C2-C3,113.0
C2-C3-C4,110.5
C2-C3-C6,111.9
C4-C3-C6,109.4
C3-C4-N5,177.9
C3-C6-C7,113.3
C6-C7-C8,111.3
C7-C8-N9,177.5